Bond strengths (computed, isolated molecules, 298.15 K, some bonds left out, machine-learned potential, ±2 kJ/mol)

O=C(C1CCC1)C1CO1:

| bond | radicals formed | bond dissociation enthalpy (kJ/mol) |
| --- | --- | --- |
| C-C | O=[C]C1CO1 + [CH]1CCC1 | 364.1 |
| C-C | O=[C]C1CCC1 + [CH]1CO1 | 371.4 |
| C-H | O=C([C]1CCC1)C1CO1 + [H] | 378.5 |
| C-H | O=C(C1[CH]CC1)C1CO1 + [H] | 421.0 |
| C-H | O=C(C1C[CH]C1)C1CO1 + [H] | 418.8 |
| C-H | O=C([C]1CO1)C1CCC1 + [H] | 408.4 |
| C-H | O=C(C1CCC1)C1[CH]O1 + [H] | 435.0 |

O=C(C1CO1)C(F)(F)F:

| bond | radicals formed | bond dissociation enthalpy (kJ/mol) |
| --- | --- | --- |
| C-C | O=[C]C(F)(F)F + [CH]1CO1 | 376.3 |
| C-C | O=[C]C1CO1 + F[C](F)F | 348.2 |
| C-F | O=C([C](F)F)C1CO1 + [F] | 485.9 |
| C-H | O=C([C]1CO1)C(F)(F)F + [H] | 398.6 |
| C-H | O=C(C1[CH]O1)C(F)(F)F + [H] | 437.6 |

O=C(C1CO1)C1CO1:

| bond | radicals formed | bond dissociation enthalpy (kJ/mol) |
| --- | --- | --- |
| C-C | O=[C]C1CO1 + [CH]1CO1 | 371.5 |
| C-H | O=C([C]1CO1)C1CO1 + [H] | 405.6 |
| C-H | O=C(C1[CH]O1)C1CO1 + [H] | 435.9 |

O=C(C1CO1)[N+](=O)[O-]:

| bond | radicals formed | bond dissociation enthalpy (kJ/mol) |
| --- | --- | --- |
| C-H | O=C([C]1CO1)[N+](=O)[O-] + [H] | 397.1 |
| C-H | O=C(C1[CH]O1)[N+](=O)[O-] + [H] | 438.8 |
| C-N | O=[C]C1CO1 + O=[N+][O-] | 205.4 |

O=C(CCO)C1CO1:

| bond | radicals formed | bond dissociation enthalpy (kJ/mol) |
| --- | --- | --- |
| C-C | O=[C]C1CO1 + [CH2]CO | 369.6 |
| C-C | [CH2]C(=O)C1CO1 + [CH2]O | 345.1 |
| C-O | [CH2]CC(=O)C1CO1 + [OH] | 401.8 |
| C-C | O=[C]CCO + [CH]1CO1 | 375.8 |
| C-H | O=C([CH]CO)C1CO1 + [H] | 389.5 |
| C-H | O=C(C[CH]O)C1CO1 + [H] | 398.6 |
| O-H | [O]CCC(=O)C1CO1 + [H] | 448.5 |
| C-H | O=C(CCO)[C]1CO1 + [H] | 409.2 |
| C-H | O=C(CCO)C1[CH]O1 + [H] | 435.8 |

O=C(F)C1CO1:

| bond | radicals formed | bond dissociation enthalpy (kJ/mol) |
| --- | --- | --- |
| C-F | O=[C]C1CO1 + [F] | 503.8 |
| C-C | O=[C]F + [CH]1CO1 | 411.0 |
| C-H | O=C(F)[C]1CO1 + [H] | 421.7 |
| C-H | O=C(F)C1[CH]O1 + [H] | 438.0 |

O=C(OC(F)(F)F)C1CO1:

| bond | radicals formed | bond dissociation enthalpy (kJ/mol) |
| --- | --- | --- |
| C-O | O=[C]C1CO1 + [O]C(F)(F)F | 428.7 |
| C-O | [O]C(=O)C1CO1 + F[C](F)F | 414.8 |
| C-F | O=C(O[C](F)F)C1CO1 + [F] | 531.7 |
| C-C | O=[C]OC(F)(F)F + [CH]1CO1 | 400.7 |
| C-H | O=C(OC(F)(F)F)[C]1CO1 + [H] | 422.0 |
| C-H | O=C(OC(F)(F)F)C1[CH]O1 + [H] | 438.1 |

O=C(Oc1ccccc1)C1CO1:

| bond | radicals formed | bond dissociation enthalpy (kJ/mol) |
| --- | --- | --- |
| C-O | O=[C]C1CO1 + [O]c1ccccc1 | 318.9 |
| C-O | [O]C(=O)C1CO1 + [c]1ccccc1 | 424.8 |
| C-H | O=C(Oc1[c]cccc1)C1CO1 + [H] | 476.9 |
| C-H | O=C(Oc1c[c]ccc1)C1CO1 + [H] | 473.0 |
| C-H | O=C(Oc1cc[c]cc1)C1CO1 + [H] | 474.7 |
| C-H | O=C(Oc1ccccc1)[C]1CO1 + [H] | 424.8 |
| C-H | O=C(Oc1ccccc1)C1[CH]O1 + [H] | 437.5 |